**Isomers of C10H12OS (calculated, gas phase, 298.15 K, from a machine-learned potential, ±0.5 kcal/mol)**

| isomer | enthalpy above the lowest of these (kcal/mol) |
| --- | --- |
| CC#C[C@@H]1C=C[C@H]([S@](C)=O)C=C1 | 75.2 |
| CS[C@H](c1ccccc1)[C@H]1CO1 | 32.1 |
| CS[C@H](C=O)Cc1ccccc1 | 8.4 |
| CSCc1cccc(C(C)=O)c1 | 0.0 |